# Enthalpies of homolysis, calculated (gas phase, 298.15 K, ±0.02 eV)

## C=Cc1cc(Br)on1

bond	radicals formed	enthalpy of homolysis (eV)
C-C	vinyl radical ([CH]=C) + Brc1c[c]no1	5.276
C-Br	C=Cc1c[c]on1 + bromine atom ([Br])	3.661
C-H	[CH]=Cc1cc(Br)on1 + hydrogen atom ([H])	4.845
C-H	C=[C]c1cc(Br)on1 + hydrogen atom ([H])	4.703
C-H	C=Cc1[c]c(Br)on1 + hydrogen atom ([H])	5.290

## C#CCCCCCCO

bond	radicals formed	enthalpy of homolysis (eV)
C-C	[C]#C + [CH2]CCCCCO	5.422
C-C	C#C[CH2] + [CH2]CCCCO	3.398
C-C	C#CC[CH2] + [CH2]CCCO	3.898
C-C	C#CCC[CH2] + [CH2]CCO	3.854
C-C	C#CCCC[CH2] + [CH2]CO	3.853
C-C	C#CCCCC[CH2] + [CH2]O	3.728
C-O	C#CCCCCC[CH2] + hydroxyl radical ([OH])	4.066
C-H	[C]#CCCCCCCO + hydrogen atom ([H])	5.774
C-H	C#C[CH]CCCCCO + hydrogen atom ([H])	3.860
C-H	C#CC[CH]CCCCO + hydrogen atom ([H])	4.346
C-H	C#CCC[CH]CCCO + hydrogen atom ([H])	4.299
C-H	C#CCCC[CH]CCO + hydrogen atom ([H])	4.290
C-H	C#CCCCC[CH]CO + hydrogen atom ([H])	4.304
C-H	C#CCCCCC[CH]O + hydrogen atom ([H])	4.129
O-H	C#CCCCCCC[O] + hydrogen atom ([H])	4.531

## C=CCC#CCC=O

bond	radicals formed	enthalpy of homolysis (eV)
C-C	vinyl radical ([CH]=C) + [CH2]C#CCC=O	3.875
C-C	allyl radical ([CH2]C=C) + [C]#CCC=O	4.791
C-C	[C]#CCC=C + [CH2]C=O	5.052
C-C	[CH2]C#CCC=C + formyl radical ([CH]=O)	3.083
C-H	[CH]=CCC#CCC=O + hydrogen atom ([H])	4.860
C-H	C=[C]CC#CCC=O + hydrogen atom ([H])	4.732
C-H	C=C[CH]C#CCC=O + hydrogen atom ([H])	3.422
C-H	C=CCC#C[CH]C=O + hydrogen atom ([H])	3.559
C-H	C=CCC#CC[C]=O + hydrogen atom ([H])	3.885

## CCCC(O)SC

bond	radicals formed	enthalpy of homolysis (eV)
C-C	methyl radical ([CH3]) + [CH2]CC(O)SC	3.879
C-C	ethyl radical ([CH2]C) + [CH2]C(O)SC	3.843
C-C	[CH2]CC + CS[CH]O	3.653
C-O	CCC[CH]SC + hydroxyl radical ([OH])	3.924
C-S	CCC[CH]O + C[S]	3.103
C-S	CCCC(O)[S] + methyl radical ([CH3])	3.238
C-H	[CH2]CCC(O)SC + hydrogen atom ([H])	4.393
C-H	C[CH]CC(O)SC + hydrogen atom ([H])	4.283
C-H	CC[CH]C(O)SC + hydrogen atom ([H])	4.266
C-H	CCC[C](O)SC + hydrogen atom ([H])	3.992
O-H	CCCC([O])SC + hydrogen atom ([H])	4.460
C-H	[CH2]SC(O)CCC + hydrogen atom ([H])	4.102

## C#CCSCC=O

bond	radicals formed	enthalpy of homolysis (eV)
C-C	[C]#C + [CH2]SCC=O	5.075
C-S	C#C[CH2] + O=CC[S]	2.718
C-S	C#CC[S] + [CH2]C=O	2.964
C-C	C#CCS[CH2] + formyl radical ([CH]=O)	3.334
C-H	[C]#CCSCC=O + hydrogen atom ([H])	5.792
C-H	C#C[CH]SCC=O + hydrogen atom ([H])	3.640
C-H	C#CCS[CH]C=O + hydrogen atom ([H])	3.642
C-H	C#CCSC[C]=O + hydrogen atom ([H])	3.869

## COC(O)(CF)CCF

bond	radicals formed	enthalpy of homolysis (eV)
C-O	methyl radical ([CH3]) + [O]C(O)(CF)CCF	3.729
C-O	methoxy radical (C[O]) + O[C](CF)CCF	3.852
C-O	CO[C](CF)CCF + hydroxyl radical ([OH])	4.324
C-C	CO[C](O)CCF + [CH2]F	3.917
C-F	[CH2]C(O)(CCF)OC + fluorine atom ([F])	4.904
C-C	CO[C](O)CF + [CH2]CF	3.889
C-C	[CH2]C(O)(CF)OC + [CH2]F	4.087
C-F	[CH2]CC(O)(CF)OC + fluorine atom ([F])	4.928
C-H	[CH2]OC(O)(CF)CCF + hydrogen atom ([H])	4.234
O-H	COC([O])(CF)CCF + hydrogen atom ([H])	4.777
C-H	COC(O)([CH]F)CCF + hydrogen atom ([H])	4.376
C-H	COC(O)([CH]CF)CF + hydrogen atom ([H])	4.459
C-H	COC(O)(CF)C[CH]F + hydrogen atom ([H])	4.399

## CCc1ccc(Br)o1

bond	radicals formed	enthalpy of homolysis (eV)
C-C	methyl radical ([CH3]) + [CH2]c1ccc(Br)o1	3.229
C-C	ethyl radical ([CH2]C) + Brc1cc[c]o1	4.884
C-Br	CCc1cc[c]o1 + bromine atom ([Br])	3.733
C-H	[CH2]Cc1ccc(Br)o1 + hydrogen atom ([H])	4.437
C-H	C[CH]c1ccc(Br)o1 + hydrogen atom ([H])	3.653
C-H	CCc1[c]cc(Br)o1 + hydrogen atom ([H])	5.194
C-H	CCc1c[c]c(Br)o1 + hydrogen atom ([H])	5.243

## S=CCc1ccco1

bond	radicals formed	enthalpy of homolysis (eV)
C-C	[CH]=S + [CH2]c1ccco1	2.988
C-C	[CH2]C=S + [c]1ccco1	3.969
C-H	S=[C]Cc1ccco1 + hydrogen atom ([H])	4.027
C-H	S=C[CH]c1ccco1 + hydrogen atom ([H])	3.049
C-H	S=CCc1[c]cco1 + hydrogen atom ([H])	5.210
C-H	S=CCc1c[c]co1 + hydrogen atom ([H])	5.204
C-H	S=CCc1cc[c]o1 + hydrogen atom ([H])	5.206